# Enthalpies of homolysis, computed (gas phase, 298.15 K, some bonds left out, machine-learned potential, ±0.5 kcal/mol)

## NN(C#COCc1ccccc1)c1ccon1

bond: radicals formed, enthalpy of homolysis (kcal/mol)
N-N: [NH2] + C(#COCc1ccccc1)[N]c1ccon1, 43.9
C-N: N[N]c1ccon1 + [C]#COCc1ccccc1, 86.2
C-O: NN(C#C[O])c1ccon1 + [CH2]c1ccccc1, 23.5
C-C: [CH2]OC#CN(N)c1ccon1 + [c]1ccccc1, 104.3
C-N: N[N]C#COCc1ccccc1 + [c]1ccon1, 81.0
N-H: [NH]N(C#COCc1ccccc1)c1ccon1 + [H], 83.7
C-H: NN(C#CO[CH]c1ccccc1)c1ccon1 + [H], 89.9
C-H: NN(C#COCc1[c]cccc1)c1ccon1 + [H], 113.2
C-H: NN(C#COCc1c[c]ccc1)c1ccon1 + [H], 112.8
C-H: NN(C#COCc1cc[c]cc1)c1ccon1 + [H], 112.8
C-H: NN(C#COCc1ccccc1)c1[c]con1 + [H], 122.9
C-H: NN(C#COCc1ccccc1)c1c[c]on1 + [H], 117.9

## C#Cc1cscc1N(C)C

C-C: [C]#C + CN(C)c1[c]csc1, 141.4
C-N: C#Cc1[c]csc1 + C[N]C, 97.9
C-N: C#Cc1cscc1[N]C + [CH3], 69.5
C-H: [C]#Cc1cscc1N(C)C + [H], 127.1
C-H: C#Cc1[c]scc1N(C)C + [H], 118.3
C-H: C#Cc1cs[c]c1N(C)C + [H], 118.0
C-H: C#Cc1cscc1N([CH2])C + [H], 92.8

## ON=Cc1cncnc1

N-O: [OH] + [N]=Cc1cncnc1, 63.6
C-C: [CH]=NO + [c]1cncnc1, 112.5
O-H: [O]N=Cc1cncnc1 + [H], 83.7
C-H: ON=Cc1[c]ncnc1 + [H], 107.8
C-H: ON=Cc1cn[c]nc1 + [H], 109.4